# Calculated conformers (isolated molecules, atoms numbered as in the SMILES, hydrogens last, machine-learned potential, ±0.004 eV)

## OCCSSCCc1ccccc1

{"conformer": "1", "shape": "H14-O1-C2-C3 43°; O1-C2-C3-S4 -55°; C2-C3-S4-S5 -68°; C3-S4-S5-C6 91°; S4-S5-C6-C7 80°", "relative_energy_ev": 0.000}
{"conformer": "2", "shape": "H14-O1-C2-C3 -66°; O1-C2-C3-S4 -180°; C2-C3-S4-S5 -69°; C3-S4-S5-C6 -85°; S4-S5-C6-C7 125°", "relative_energy_ev": 0.003}
{"conformer": "3", "shape": "H14-O1-C2-C3 -57°; O1-C2-C3-S4 60°; C2-C3-S4-S5 69°; C3-S4-S5-C6 87°; S4-S5-C6-C7 68°", "relative_energy_ev": 0.023}
{"conformer": "4", "shape": "H14-O1-C2-C3 -75°; O1-C2-C3-S4 172°; C2-C3-S4-S5 -56°; C3-S4-S5-C6 -88°; S4-S5-C6-C7 57°", "relative_energy_ev": 0.060}
{"conformer": "5", "shape": "H14-O1-C2-C3 47°; O1-C2-C3-S4 -58°; C2-C3-S4-S5 -65°; C3-S4-S5-C6 94°; S4-S5-C6-C7 180°", "relative_energy_ev": 0.061}

## O=C[C@@H](/C=C/CCO)c1ccccc1

{"conformer": "1", "shape": "O1-C2-C3-C4 8°; C2-C3-C4-C5 -94°; C4-C5-C6-C7 -93°; C5-C6-C7-O8 63°; C6-C7-O8-H23 -62°; hydrogen bond O8-H···O1 2.26 Å", "relative_energy_ev": 0.000}
{"conformer": "2", "shape": "O1-C2-C3-C4 -12°; C2-C3-C4-C5 110°; C4-C5-C6-C7 90°; C5-C6-C7-O8 -65°; C6-C7-O8-H23 59°", "relative_energy_ev": 0.009}
{"conformer": "3", "shape": "O1-C2-C3-C4 -1°; C2-C3-C4-C5 -114°; C4-C5-C6-C7 -18°; C5-C6-C7-O8 -64°; C6-C7-O8-H23 57°", "relative_energy_ev": 0.079}
{"conformer": "4", "shape": "O1-C2-C3-C4 92°; C2-C3-C4-C5 126°; C4-C5-C6-C7 -107°; C5-C6-C7-O8 64°; C6-C7-O8-H23 -51°", "relative_energy_ev": 0.090}
{"conformer": "5", "shape": "O1-C2-C3-C4 -1°; C2-C3-C4-C5 136°; C4-C5-C6-C7 115°; C5-C6-C7-O8 175°; C6-C7-O8-H23 65°", "relative_energy_ev": 0.101}

## O=C[C@@H](/C=C\CCO)c1ccccc1

{"conformer": "1", "shape": "O1-C2-C3-C4 15°; C2-C3-C4-C5 -109°; C4-C5-C6-C7 91°; C5-C6-C7-O8 -66°; C6-C7-O8-H23 68°; hydrogen bond O8-H···O1 2.17 Å", "relative_energy_ev": 0.000}
{"conformer": "2", "shape": "O1-C2-C3-C4 -6°; C2-C3-C4-C5 -117°; C4-C5-C6-C7 -98°; C5-C6-C7-O8 64°; C6-C7-O8-H23 -59°", "relative_energy_ev": 0.031}
{"conformer": "3", "shape": "O1-C2-C3-C4 109°; C2-C3-C4-C5 -70°; C4-C5-C6-C7 106°; C5-C6-C7-O8 -176°; C6-C7-O8-H23 69°", "relative_energy_ev": 0.097}
{"conformer": "4", "shape": "O1-C2-C3-C4 109°; C2-C3-C4-C5 -74°; C4-C5-C6-C7 115°; C5-C6-C7-O8 61°; C6-C7-O8-H23 -177°", "relative_energy_ev": 0.118}
{"conformer": "5", "shape": "O1-C2-C3-C4 -4°; C2-C3-C4-C5 -133°; C4-C5-C6-C7 106°; C5-C6-C7-O8 178°; C6-C7-O8-H23 -179°", "relative_energy_ev": 0.149}

## C=CC/C=C/OCC(=C)O

{"conformer": "1", "shape": "C1-C2-C3-C4 -8°; C2-C3-C4-C5 116°; C4-C5-O6-C7 0°; C5-O6-C7-C8 74°; O6-C7-C8-C9 -146°", "relative_energy_ev": 0.000}
{"conformer": "2", "shape": "C1-C2-C3-C4 117°; C2-C3-C4-C5 119°; C4-C5-O6-C7 3°; C5-O6-C7-C8 177°; O6-C7-C8-C9 140°", "relative_energy_ev": 0.015}
{"conformer": "3", "shape": "C1-C2-C3-C4 -9°; C2-C3-C4-C5 118°; C4-C5-O6-C7 3°; C5-O6-C7-C8 176°; O6-C7-C8-C9 140°", "relative_energy_ev": 0.020}
{"conformer": "4", "shape": "C1-C2-C3-C4 119°; C2-C3-C4-C5 120°; C4-C5-O6-C7 -2°; C5-O6-C7-C8 77°; O6-C7-C8-C9 -146°", "relative_energy_ev": 0.022}
{"conformer": "5", "shape": "C1-C2-C3-C4 10°; C2-C3-C4-C5 -115°; C4-C5-O6-C7 -3°; C5-O6-C7-C8 76°; O6-C7-C8-C9 -146°", "relative_energy_ev": 0.025}

## O=C(O)COC(=O)CC(F)(F)F

{"conformer": "1", "shape": "O1-C2-O3-H13 -1°; O1-C2-C4-O5 1°; C2-C4-O5-C6 74°; C4-O5-C6-O7 8°; O5-C6-C8-C9 -162°", "relative_energy_ev": 0.000}
{"conformer": "2", "shape": "O1-C2-O3-H13 0°; O1-C2-C4-O5 -4°; C2-C4-O5-C6 -74°; C4-O5-C6-O7 -2°; O5-C6-C8-C9 89°", "relative_energy_ev": 0.009}
{"conformer": "3", "shape": "O1-C2-O3-H13 0°; O1-C2-C4-O5 4°; C2-C4-O5-C6 72°; C4-O5-C6-O7 6°; O5-C6-C8-C9 85°", "relative_energy_ev": 0.035}
{"conformer": "4", "shape": "O1-C2-O3-H13 3°; O1-C2-C4-O5 -171°; C2-C4-O5-C6 71°; C4-O5-C6-O7 3°; O5-C6-C8-C9 -174°", "relative_energy_ev": 0.047}
{"conformer": "5", "shape": "O1-C2-O3-H13 3°; O1-C2-C4-O5 -170°; C2-C4-O5-C6 69°; C4-O5-C6-O7 4°; O5-C6-C8-C9 84°", "relative_energy_ev": 0.057}

17
O=C(O)COC(=O)CC(F)(F)F conformer 1, 0.000 eV
O 1.69 1.02 -1.55
C 0.95 0.42 -2.27
O 0.79 0.68 -3.58
C 0.07 -0.74 -1.86
O 0.23 -1.01 -0.48
C -0.36 -0.12 0.33
O -1.09 0.76 -0.04
C 0.06 -0.39 1.76
C -0.85 0.25 2.78
F -0.82 1.58 2.74
F -2.11 -0.15 2.64
F -0.46 -0.12 4.01
H 1.36 1.42 -3.79
H 0.37 -1.63 -2.40
H -0.97 -0.50 -2.10
H 0.08 -1.46 1.93
H 1.06 0.00 1.89

17
O=C(O)COC(=O)CC(F)(F)F conformer 2, 0.009 eV
O -0.58 -2.11 1.67
C -1.57 -1.59 1.25
O -2.79 -1.73 1.78
C -1.65 -0.70 0.02
O -0.36 -0.48 -0.52
C 0.40 0.38 0.20
O 0.02 0.95 1.18
C 1.77 0.53 -0.41
C 1.81 1.64 -1.43
F 1.50 2.82 -0.89
F 3.03 1.74 -1.96
F 0.95 1.43 -2.43
H -2.70 -2.30 2.55
H -2.13 0.24 0.29
H -2.22 -1.20 -0.75
H 2.48 0.77 0.37
H 2.06 -0.39 -0.92

17
O=C(O)COC(=O)CC(F)(F)F conformer 3, 0.035 eV
O -1.83 -1.05 -0.20
C -2.01 -0.46 0.82
O -3.21 -0.27 1.40
C -0.93 0.17 1.67
O 0.33 0.05 1.05
C 0.50 0.84 -0.03
O -0.30 1.66 -0.38
C 1.81 0.57 -0.71
C 1.73 -0.58 -1.69
F 1.43 -1.74 -1.09
F 0.81 -0.36 -2.62
F 2.90 -0.74 -2.30
H -3.86 -0.69 0.83
H -1.18 1.21 1.86
H -0.86 -0.36 2.62
H 2.10 1.45 -1.26
H 2.57 0.31 0.03

17
O=C(O)COC(=O)CC(F)(F)F conformer 4, 0.047 eV
O -2.24 0.59 2.94
C -1.54 0.02 2.14
O -2.00 -0.83 1.21
C -0.04 0.16 2.13
O 0.59 -0.42 0.99
C 0.38 0.25 -0.16
O -0.25 1.27 -0.24
C 1.03 -0.50 -1.29
C 0.97 0.23 -2.61
F 1.61 -0.49 -3.55
F -0.28 0.42 -3.03
F 1.57 1.42 -2.55
H -2.96 -0.84 1.30
H 0.36 -0.36 2.99
H 0.19 1.22 2.20
H 2.07 -0.70 -1.05
H 0.53 -1.46 -1.41

## C=C[P@@H]CN

{"conformer": "1", "shape": "C1-C2-P3-C4 -107°; C2-P3-C4-N5 56°; P3-C4-N5-H12 -54°", "relative_energy_ev": 0.000}
{"conformer": "2", "shape": "C1-C2-P3-C4 114°; C2-P3-C4-N5 -74°; P3-C4-N5-H12 59°", "relative_energy_ev": 0.002}
{"conformer": "3", "shape": "C1-C2-P3-C4 121°; C2-P3-C4-N5 49°; P3-C4-N5-H12 55°", "relative_energy_ev": 0.022}
{"conformer": "4", "shape": "C1-C2-P3-C4 119°; C2-P3-C4-N5 -72°; P3-C4-N5-H12 -176°", "relative_energy_ev": 0.048}

13
C=C[P@@H]CN conformer 1, 0.000 eV
C -0.60 1.62 -1.29
C -0.06 1.41 -0.08
P 1.42 0.40 0.25
C 0.61 -1.07 1.02
N -0.42 -1.67 0.18
H -0.22 1.13 -2.17
H -1.44 2.30 -1.41
H -0.47 1.93 0.78
H 1.53 -0.14 -1.05
H 1.40 -1.80 1.19
H 0.26 -0.74 2.01
H -1.10 -0.97 -0.09
H -0.92 -2.39 0.68

13
C=C[P@@H]CN conformer 2, 0.002 eV
C 1.93 0.84 0.66
C 0.61 1.03 0.66
P -0.35 0.91 -0.87
C -1.36 -0.61 -0.45
N -0.59 -1.84 -0.49
H 2.47 0.67 -0.26
H 2.51 0.86 1.58
H 0.10 1.21 1.60
H -1.35 1.87 -0.54
H -2.18 -0.67 -1.16
H -1.80 -0.51 0.54
H 0.19 -1.79 0.15
H -0.19 -1.97 -1.41

13
C=C[P@@H]CN conformer 3, 0.022 eV
C 0.69 0.25 2.30
C 0.78 -0.06 1.01
P -0.41 -1.21 0.25
C -1.16 -0.11 -1.06
N -0.29 0.65 -1.95
H -0.06 -0.20 2.94
H 1.38 0.96 2.76
H 1.55 0.40 0.40
H 0.50 -1.86 -0.62
H -1.82 0.58 -0.55
H -1.79 -0.76 -1.67
H 0.37 0.04 -2.42
H 0.26 1.31 -1.41

13
C=C[P@@H]CN conformer 4, 0.048 eV
C 1.78 -1.37 -0.37
C 1.02 -0.37 -0.82
P -0.79 -0.56 -0.97
C -1.28 0.79 0.21
N -0.99 0.35 1.56
H 1.35 -2.32 -0.11
H 2.85 -1.25 -0.25
H 1.48 0.58 -1.07
H -0.95 0.22 -2.14
H -0.81 1.74 -0.08
H -2.36 0.91 0.11
H -1.30 1.03 2.24
H 0.01 0.24 1.69